Conformers (calculated, isolated molecules, atoms numbered as in the SMILES, hydrogens last, from a machine-learned potential, ±0.4 kJ/mol):

Sc1cncc(S)c1

conformer: shape, energy above the lowest (kJ/mol)
1: H9-S1-C2-C3 -1°; C5-C6-S7-H12 0°, 0.0
2: H9-S1-C2-C3 -170°; C5-C6-S7-H12 3°, 1.6
3: H9-S1-C2-C3 179°; C5-C6-S7-H12 178°, 3.4

13
Sc1cncc(S)c1 conformer 1, 0.0 kJ/mol
S 0.789 2.009 2.074
C 0.174 0.825 0.929
C -1.132 0.335 0.975
N -1.603 -0.557 0.107
C -0.788 -1.004 -0.846
C 0.535 -0.580 -0.975
S 1.609 -1.177 -2.233
C 1.023 0.354 -0.067
H -0.347 2.138 2.766
H -1.821 0.676 1.737
H -1.203 -1.727 -1.536
H 0.721 -2.001 -2.797
H 2.043 0.709 -0.134

13
Sc1cncc(S)c1 conformer 2, 1.6 kJ/mol
S 0.888 -2.792 -0.768
C 0.220 -1.263 -0.209
C -0.878 -1.302 0.653
N -1.472 -0.208 1.122
C -0.990 0.978 0.756
C 0.105 1.124 -0.096
S 0.737 2.693 -0.580
C 0.718 -0.023 -0.590
H 1.984 -2.276 -1.331
H -1.286 -2.251 0.976
H -1.494 1.849 1.157
H -0.098 3.419 0.169
H 1.565 0.053 -1.259

13
Sc1cncc(S)c1 conformer 3, 3.4 kJ/mol
S -0.147 1.826 2.247
C 0.227 0.744 0.910
C 1.570 0.505 0.614
N 1.965 -0.300 -0.370
C 1.032 -0.900 -1.105
C -0.337 -0.723 -0.892
S -1.455 -1.576 -1.951
C -0.744 0.117 0.138
H -1.476 1.751 2.129
H 2.351 0.981 1.194
H 1.382 -1.549 -1.897
H -2.573 -1.158 -1.350
H -1.796 0.281 0.333

c1ccc(-c2cncc(C3CC3)c2)cc1

1: C3-C4-C5-C6 -40°; C8-C9-C10-C11 141°, 0.0
2: C3-C4-C5-C6 40°; C8-C9-C10-C11 -34°, 1.6
3: C3-C4-C5-C6 -39°; C8-C9-C10-C11 -130°, 4.4

Brc1ccncc1C1CC1

1: C6-C7-C8-C9 -103°, 0.0
2: C6-C7-C8-C9 142°, 10.9

18
Brc1ccncc1C1CC1 conformer 1, 0.0 kJ/mol
Br -1.636 0.617 2.289
C -1.263 0.702 0.442
C -2.257 1.120 -0.428
C -1.951 1.183 -1.781
N -0.754 0.875 -2.282
C 0.179 0.477 -1.417
C -0.002 0.352 -0.037
C 1.088 -0.114 0.856
C 1.070 -1.531 1.366
C 2.106 -1.104 0.365
H -3.238 1.389 -0.066
H -2.703 1.499 -2.492
H 1.147 0.238 -1.838
H 1.440 0.626 1.563
H 0.272 -2.167 1.013
H 1.376 -1.699 2.387
H 3.124 -0.986 0.702
H 2.001 -1.478 -0.642

18
Brc1ccncc1C1CC1 conformer 2, 10.9 kJ/mol
Br 0.522 -0.188 2.532
C 1.018 -0.284 0.706
C 2.338 -0.637 0.455
C 2.768 -0.723 -0.859
N 1.972 -0.482 -1.902
C 0.715 -0.149 -1.628
C 0.143 -0.025 -0.350
C -1.291 0.354 -0.313
C -2.305 -0.177 0.670
C -1.924 1.271 0.704
H 3.013 -0.840 1.273
H 3.791 -0.996 -1.081
H 0.082 0.043 -2.487
H -1.682 0.480 -1.313
H -1.948 -0.804 1.471
H -3.269 -0.447 0.268
H -2.627 1.997 0.325
H -1.316 1.606 1.529

C#Cc1ccncc1C(=O)OC

1: C7-C8-C9-O10 -165°; C8-C9-O11-C12 -179°, 0.0
2: C7-C8-C9-O10 18°; C8-C9-O11-C12 180°, 0.8
3: C7-C8-C9-O10 -70°; C8-C9-O11-C12 -4°, 32.9

19
C#Cc1ccncc1C(=O)OC conformer 1, 0.0 kJ/mol
C -1.761 2.894 -0.284
C -1.491 1.721 -0.359
C -1.283 0.318 -0.528
C -2.260 -0.423 -1.196
C -2.074 -1.783 -1.384
N -0.995 -2.450 -0.966
C -0.059 -1.741 -0.338
C -0.143 -0.370 -0.086
C 0.945 0.326 0.654
O 0.856 1.422 1.142
O 2.056 -0.427 0.722
C 3.134 0.186 1.440
H -1.963 3.932 -0.189
H -3.149 0.069 -1.560
H -2.827 -2.368 -1.896
H 0.812 -2.285 -0.004
H 3.940 -0.537 1.422
H 2.831 0.404 2.460
H 3.432 1.110 0.951

19
C#Cc1ccncc1C(=O)OC conformer 2, 0.8 kJ/mol
C 1.675 -0.744 -2.314
C 1.360 -0.252 -1.259
C 1.110 0.396 -0.009
C 2.175 1.059 0.607
C 1.968 1.725 1.803
N 0.785 1.790 2.421
C -0.231 1.166 1.829
C -0.135 0.451 0.634
C -1.393 -0.184 0.151
O -2.489 0.146 0.534
O -1.178 -1.169 -0.722
C -2.368 -1.803 -1.204
H 1.923 -1.194 -3.243
H 3.150 1.050 0.143
H 2.788 2.236 2.289
H -1.193 1.220 2.319
H -2.030 -2.544 -1.919
H -3.017 -1.073 -1.678
H -2.900 -2.274 -0.381

19
C#Cc1ccncc1C(=O)OC conformer 3, 32.9 kJ/mol
C -0.949 -2.284 1.704
C -0.351 -1.662 0.861
C 0.357 -0.900 -0.118
C 0.766 -1.474 -1.322
C 1.460 -0.695 -2.236
N 1.783 0.584 -2.028
C 1.406 1.123 -0.869
C 0.684 0.441 0.108
C 0.361 1.142 1.393
O 1.210 1.398 2.201
O -0.912 1.509 1.613
C -1.896 1.309 0.593
H -1.467 -2.835 2.450
H 0.545 -2.510 -1.533
H 1.781 -1.120 -3.178
H 1.691 2.153 -0.698
H -2.147 0.256 0.499
H -1.556 1.700 -0.364
H -2.766 1.865 0.923